# Calculated enthalpies of isomers (gas phase, 298.15 K, from a machine-learned potential, ±0.016 eV)

## C5H7NO3Si

| isomer | ΔH relative to the lowest isomer listed (eV) |
| --- | --- |
| O=C[C@H]1C(=O)NC(=O)[C@@H]1[SiH3] | 0.000 |
| N#CCC(=O)OC(=O)C[SiH3] | 0.611 |
| C=C/C=C(\[SiH3])C(=O)[N+](=O)[O-] | 4.575 |

## C8H10OS

| isomer | ΔH relative to the lowest isomer listed (eV) |
| --- | --- |
| COc1ccccc1SC | 0.000 |
| CC#CCC(=O)/C=C/SC | 1.679 |
| C#C[C@H](C=C)O/C=C/SC | 3.100 |
| COCc1ccc(S)cc1 | 0.046 |
| C#C/C=C/[C@H](OC=C)SC | 2.792 |

## C10H16N2O3S2

| isomer | ΔH relative to the lowest isomer listed (eV) |
| --- | --- |
| CC(=O)N[C@H]1C[C@H]([N+](=O)[O-])S[C@@H]2SCCC[C@H]21 | 0.197 |
| CC(=O)N[C@H]1C[C@H]([N+](=O)[O-])S[C@H]2SCCC[C@@H]21 | 0.048 |
| CC(=O)N[C@H]1C[C@H]([N+](=O)[O-])S[C@@H]2SCCC[C@@H]21 | 0.116 |
| CC(=O)N[C@H]1C[C@H]([N+](=O)[O-])S[C@H]2SCCC[C@H]21 | 0.000 |

## C9H10FN3O4S2

| isomer | ΔH relative to the lowest isomer listed (eV) |
| --- | --- |
| NS(=O)(=O)[C@H]1S[C@@H](OCc2ncccn2)[C@H]1C(=O)F | 0.212 |
| NS(=O)(=O)[C@H]1S[C@@H](OCc2ncccn2)[C@@H]1C(=O)F | 0.000 |
| NS(=O)(=O)[C@H]1S[C@H](OCc2ncccn2)[C@H]1C(=O)F | 0.167 |
| NS(=O)(=O)[C@H]1S[C@H](OCc2ncccn2)[C@@H]1C(=O)F | 0.203 |